# Calculated electron affinities of radicals (gas phase, 298.15 K, from a machine-learned potential, ±0.5 kcal/mol)

radical                                  anion                                     electron affinity (kcal/mol)
C#Cc1c(C=C)ncc(C#CC2COC3N[N]CC3C2)c1CCO  C#Cc1c(C=C)ncc(C#CC2COC3N[N-]CC3C2)c1CCO  17.0
N[CH]C(=O)NCc1cccs1                      N[CH-]C(=O)NCc1cccs1                      27.7
C#Cc1c(C=C)ncc(C#CC2COC3NNCC3C2)c1CC[O]  C#Cc1c(C=C)ncc(C#CC2COC3NNCC3C2)c1CC[O-]  54.3
[C]#CCCCC(C)(C)C                         [C-]#CCCCC(C)(C)C                         67.1
NCC(=O)[N]Cc1cccs1                       NCC(=O)[N-]Cc1cccs1                       72.0
[O]B(O)COP(=O)(O)O                       O=P(O)(O)OCB([O-])O                       89.4
[C]#Cc1c(C=C)ncc(C#CC2COC3NNCC3C2)c1CCO  [C-]#Cc1c(C=C)ncc(C#CC2COC3NNCC3C2)c1CCO  89.5
C[N+]([O-])=CC([O])=O                    C[N+]([O-])=CC(=O)[O-]                    91.8
[O]C(=O)c1coc([N+](=O)[O-])n1            O=C([O-])c1coc([N+](=O)[O-])n1            98.7
[O]P(=O)(O)OCB(O)O                       O=P([O-])(O)OCB(O)O                       108.1